# Ag8 clusters (from a machine-learned potential, ±0.05 eV), calculated

| isomer | shape | relative energy (eV) |
| --- | --- | --- |
| A | round | 0.0 |
| B | compact | 0.1 |
| C | compact | 0.2 |
| D | compact | 0.3 |

Isomer A (Å):
8
Ag8
Ag      3.742     -0.867      1.672
Ag      1.106     -0.186      1.906
Ag     -0.444     -2.471      1.442
Ag     -0.242     -0.508     -0.447
Ag      2.021     -2.695      2.753
Ag      1.235     -4.567      0.926
Ag      1.936     -2.085      0.022
Ag     -0.114     -1.498      3.972

Isomer B (Å):
8
Ag8
Ag     -1.323      0.399     -1.329
Ag      1.616      2.407     -0.829
Ag      0.426     -1.178     -2.635
Ag      1.109     -0.246     -0.136
Ag     -0.953      3.118     -1.522
Ag      0.435      1.518     -3.185
Ag      2.766      0.412     -2.228
Ag     -0.407      1.718      0.908

Isomer C (Å):
atom,x,y,z
Ag,0.027,-0.750,1.888
Ag,3.820,-0.722,-0.738
Ag,0.127,1.747,0.738
Ag,1.445,-1.958,-0.135
Ag,-0.732,1.809,-1.868
Ag,-0.858,-0.679,-0.715
Ag,1.554,0.553,-1.324
Ag,2.428,0.464,1.312

---

# Mg12 clusters (±0.05 eV)

isomer  shape    relative energy (eV)
A       compact  0.0
B       compact  0.1
C       compact  0.1
D       compact  0.1

Isomer A (Å):
12
Mg12
Mg     -4.635      2.495      0.903
Mg      0.757      1.497      3.156
Mg     -4.051      0.315      2.926
Mg     -2.138      2.617      2.753
Mg      2.084      4.057      3.851
Mg     -1.262     -0.223      1.815
Mg     -3.713     -0.243     -0.025
Mg     -0.291      2.334      0.326
Mg     -2.426      4.470      0.391
Mg     -0.932     -0.165     -1.211
Mg     -2.777      2.209     -1.552
Mg     -0.006      5.245      2.162

Isomer B (Å):
atom,x,y,z
Mg,0.023,-1.943,0.767
Mg,0.387,2.658,-1.879
Mg,-3.510,0.708,1.308
Mg,-2.398,1.342,-1.499
Mg,2.526,-1.445,-0.873
Mg,-1.105,2.589,0.857
Mg,-2.671,-1.953,2.248
Mg,-0.711,0.320,2.813
Mg,-0.129,-0.504,-1.896
Mg,-2.695,-1.574,-0.772
Mg,2.823,1.102,-2.390
Mg,1.250,0.831,0.600

Isomer C (Å):
atom,x,y,z
Mg,-0.368,-1.720,1.691
Mg,-2.287,4.384,3.652
Mg,-3.021,-1.894,0.449
Mg,0.283,0.220,3.759
Mg,-0.456,2.754,5.284
Mg,-2.442,0.530,2.360
Mg,-2.935,0.775,-0.747
Mg,1.530,0.348,0.662
Mg,-2.814,3.178,0.887
Mg,-0.505,-0.937,-1.217
Mg,-0.266,2.099,-1.049
Mg,-0.102,2.551,1.938

---

# Se10 clusters (±0.5 kcal/mol)

| isomer | shape | neighbours per atom | mean bond (Å) | relative energy (kcal/mol) |
| --- | --- | --- | --- | --- |
| A | compact | 2.0 | 2.33 | 0 |
| B | compact | 2.0 | 2.33 | 1 |
| C | compact | 2.0 | 2.33 | 5 |
| D | flattened | 2.0 | 2.33 | 6 |
| E | flattened | 2.0 | 2.33 | 7 |

Isomer A (Å):
atom,x,y,z
Se,-1.938,0.429,-2.410
Se,0.252,2.233,1.856
Se,-2.068,2.176,-0.890
Se,0.139,-2.393,-1.616
Se,-1.673,1.137,1.162
Se,0.027,-2.449,0.700
Se,2.519,-0.478,2.496
Se,2.114,1.204,0.931
Se,0.310,-0.194,-2.335
Se,2.293,-2.430,1.263

Isomer B (Å):
Se -2.188 3.524 -1.528
Se -0.330 -2.322 -1.356
Se 0.836 3.251 0.593
Se -3.202 1.922 -0.182
Se -3.388 -0.070 -1.384
Se -2.102 -1.522 -0.084
Se 1.245 -0.611 -1.459
Se 0.277 1.178 1.493
Se 0.076 2.997 -1.589
Se 1.938 -0.266 0.731

Isomer C (Å):
Se 0.414 -0.461 -2.161
Se -0.143 -1.855 -0.269
Se 0.001 1.380 2.943
Se 2.226 1.972 -0.025
Se 1.820 -2.750 0.419
Se -1.231 1.446 0.990
Se 0.164 2.843 -0.349
Se 0.720 -0.821 3.258
Se 2.617 -1.134 1.974
Se 2.496 0.288 -1.742